## Electron affinities of radicals, calculated (isolated molecules, 298.15 K, from a machine-learned potential, ±0.5 kcal/mol)

| radical | anion | electron affinity (kcal/mol) |
| --- | --- | --- |
| COC[C](O)C(C)=O | COC[C-](O)C(C)=O | 36.8 |
| O=C(O)[CH]C1=CCC1 | O=C(O)[CH-]C1=CCC1 | 41.6 |
| C=CC(=O)[C]1CC1 | C=CC(=O)[C-]1CC1 | 43.4 |
| [CH2]C(=O)C(O)COC | [CH2-]C(=O)C(O)COC | 54.3 |
| COCC([O])C(C)=O | COCC([O-])C(C)=O | 58.3 |
| [O]C(=O)CC1=CCC1 | O=C([O-])CC1=CCC1 | 80.6 |